## Reaction energies (computed, gas phase, 298.15 K, machine-learned potential, ±0.6 kcal/mol)

{"reaction": "COCC(N)CN(C)C + C (methane) -> CN(C)C (trimethylamine) + COCC(C)N", "heat_of_reaction_kcal_per_mol": 3.6, "delta_g_kcal_per_mol": 2.1}
{"reaction": "COCC(N)CN(C)C + ClCl (chlorine) -> COCC(N)C(Cl)N(C)C + Cl (hydrogen chloride)", "heat_of_reaction_kcal_per_mol": -36.2, "delta_g_kcal_per_mol": -35.4}